**Enthalpies of homolysis, computed (isolated molecules, 298.15 K, ±0.5 kcal/mol)**

**O=C(CC1CO1)OP(=O)(O)O**

| bond | radicals formed | enthalpy of homolysis (kcal/mol) |
| --- | --- | --- |
| O-P | O=C(CC1CO1)O[P](=O)O + hydroxyl radical ([OH]) | 123.7 |
| O-H | [O]P(=O)(O)OC(=O)CC1CO1 + hydrogen atom ([H]) | 116.5 |
| O-P | [O]C(=O)CC1CO1 + O=[P](O)O | 111.0 |
| C-H | O=C(CC1[CH]O1)OP(=O)(O)O + hydrogen atom ([H]) | 104.9 |
| C-H | O=C(C[C]1CO1)OP(=O)(O)O + hydrogen atom ([H]) | 103.9 |
| C-O | O=[C]CC1CO1 + [O]P(=O)(O)O | 101.5 |
| C-C | O=[C]OP(=O)(O)O + [CH2]C1CO1 | 92.9 |
| C-H | O=C([CH]C1CO1)OP(=O)(O)O + hydrogen atom ([H]) | 92.3 |
| C-C | [CH2]C(=O)OP(=O)(O)O + [CH]1CO1 | 91.3 |

**N#CC(F)c1csnn1**

| bond | radicals formed | enthalpy of homolysis (kcal/mol) |
| --- | --- | --- |
| C-H | N#CC(F)c1[c]snn1 + hydrogen atom ([H]) | 120.2 |
| C-C | [C]#N + F[CH]c1csnn1 | 102.9 |
| C-C | N#C[CH]F + [c]1csnn1 | 98.5 |
| C-F | N#C[CH]c1csnn1 + fluorine atom ([F]) | 89.3 |
| C-H | N#C[C](F)c1csnn1 + hydrogen atom ([H]) | 85.4 |

**OCc1cc(Cc2ccccc2)[nH]n1**

| bond | radicals formed | enthalpy of homolysis (kcal/mol) |
| --- | --- | --- |
| C-H | OCc1[c]c(Cc2ccccc2)[nH]n1 + hydrogen atom ([H]) | 120.6 |
| C-H | OCc1cc(Cc2cc[c]cc2)[nH]n1 + hydrogen atom ([H]) | 113.1 |
| C-H | OCc1cc(Cc2[c]cccc2)[nH]n1 + hydrogen atom ([H]) | 112.8 |
| C-H | OCc1cc(Cc2c[c]ccc2)[nH]n1 + hydrogen atom ([H]) | 112.8 |
| O-H | [O]Cc1cc(Cc2ccccc2)[nH]n1 + hydrogen atom ([H]) | 105.8 |
| C-C | [CH2]O + [c]1cc(Cc2ccccc2)[nH]n1 | 105.3 |
| N-H | OCC1=N[N]C(Cc2ccccc2)=C1 + hydrogen atom ([H]) | 104.0 |
| C-C | OCc1c[c][nH]n1 + benzyl radical ([CH2]c1ccccc1) | 99.0 |
| C-C | [CH2]c1cc(CO)n[nH]1 + phenyl radical ([c]1ccccc1) | 91.3 |
| C-O | hydroxyl radical ([OH]) + [CH2]c1cc(Cc2ccccc2)[nH]n1 | 84.0 |
| C-H | O[CH]c1cc(Cc2ccccc2)[nH]n1 + hydrogen atom ([H]) | 83.3 |
| C-H | OCc1cc([CH]c2ccccc2)[nH]n1 + hydrogen atom ([H]) | 82.4 |

**CC(CC[N+](=O)[O-])C(=O)O**

| bond | radicals formed | enthalpy of homolysis (kcal/mol) |
| --- | --- | --- |
| O-H | CC(CC[N+](=O)[O-])C([O])=O + hydrogen atom ([H]) | 110.9 |
| C-O | CC([C]=O)CC[N+](=O)[O-] + hydroxyl radical ([OH]) | 110.1 |
| C-H | [CH2]C(CC[N+](=O)[O-])C(=O)O + hydrogen atom ([H]) | 102.5 |
| C-H | CC([CH]C[N+](=O)[O-])C(=O)O + hydrogen atom ([H]) | 101.0 |
| C-H | CC(C[CH][N+](=O)[O-])C(=O)O + hydrogen atom ([H]) | 98.3 |
| C-C | [CH2]C(C)C(=O)O + [CH2][N+](=O)[O-] | 91.9 |
| C-C | C[CH]CC[N+](=O)[O-] + O=[C]O | 91.8 |
| C-H | C[C](CC[N+](=O)[O-])C(=O)O + hydrogen atom ([H]) | 91.5 |
| C-C | methyl radical ([CH3]) + O=C(O)[CH]CC[N+](=O)[O-] | 84.2 |
| C-C | C[CH]C(=O)O + [CH2]C[N+](=O)[O-] | 83.9 |
| C-N | [CH2]CC(C)C(=O)O + O=[N+][O-] | 62.8 |